Calculated conformers (isolated molecules, atoms numbered as in the SMILES, hydrogens last, ±0.4 kJ/mol)

NCc1cscc1S:

conformer: shape | energy above the lowest (kJ/mol)
1: H9-N1-C2-C3 -180°; N1-C2-C3-C4 -117°; C6-C7-S8-H15 146° | 0.0
2: H9-N1-C2-C3 -56°; N1-C2-C3-C4 108°; C6-C7-S8-H15 121° | 5.8
3: H9-N1-C2-C3 62°; N1-C2-C3-C4 106°; C6-C7-S8-H15 -5° | 9.2
4: H9-N1-C2-C3 71°; N1-C2-C3-C4 108°; C6-C7-S8-H15 -89° | 12.8
5: H9-N1-C2-C3 58°; N1-C2-C3-C4 100°; C6-C7-S8-H15 -9° | 14.1

CSCC(=O)/C=C/CCN:

1: C1-S2-C3-C4 -66°; S2-C3-C4-O5 104°; C3-C4-C6-C7 178°; C6-C7-C8-C9 108°; C7-C8-C9-N10 -65° | 0.0
2: C1-S2-C3-C4 65°; S2-C3-C4-O5 -103°; C3-C4-C6-C7 -178°; C6-C7-C8-C9 115°; C7-C8-C9-N10 -64° | 1.2
3: C1-S2-C3-C4 -66°; S2-C3-C4-O5 97°; C3-C4-C6-C7 2°; C6-C7-C8-C9 116°; C7-C8-C9-N10 -67° | 3.0
4: C1-S2-C3-C4 65°; S2-C3-C4-O5 -102°; C3-C4-C6-C7 179°; C6-C7-C8-C9 -117°; C7-C8-C9-N10 -177° | 3.3
5: C1-S2-C3-C4 65°; S2-C3-C4-O5 -104°; C3-C4-C6-C7 178°; C6-C7-C8-C9 119°; C7-C8-C9-N10 176° | 3.4

CSCC(=O)/C=C\CCN:

1: C1-S2-C3-C4 -64°; S2-C3-C4-O5 105°; C3-C4-C6-C7 150°; C6-C7-C8-C9 -110°; C7-C8-C9-N10 66° | 0.0
2: C1-S2-C3-C4 63°; S2-C3-C4-O5 -107°; C3-C4-C6-C7 -166°; C6-C7-C8-C9 -100°; C7-C8-C9-N10 63° | 1.2
3: C1-S2-C3-C4 -66°; S2-C3-C4-O5 102°; C3-C4-C6-C7 -166°; C6-C7-C8-C9 -88°; C7-C8-C9-N10 179° | 2.0
4: C1-S2-C3-C4 66°; S2-C3-C4-O5 -102°; C3-C4-C6-C7 166°; C6-C7-C8-C9 88°; C7-C8-C9-N10 -180° | 2.2
5: C1-S2-C3-C4 66°; S2-C3-C4-O5 -102°; C3-C4-C6-C7 167°; C6-C7-C8-C9 87°; C7-C8-C9-N10 60° | 4.9

C1C[C@@H](NC[C@@]23CCSCC[C@@H]2CCO3)CCOCN1:

1: C2-C3-N4-C5 -162°; C3-N4-C5-C6 173°; N4-C5-C6-C7 51° | 0.0
2: C2-C3-N4-C5 -161°; C3-N4-C5-C6 174°; N4-C5-C6-C7 56° | 9.3
3: C2-C3-N4-C5 -166°; C3-N4-C5-C6 167°; N4-C5-C6-C7 51° | 14.4
4: C2-C3-N4-C5 -57°; C3-N4-C5-C6 -71°; N4-C5-C6-C7 -170° | 16.6